## Effects of one substituent, computed (isolated molecules, 298.15 K, ±0.6 kcal/mol)

### Bond dissociation enthalpy

substituent	molecule	product	bond dissociation enthalpy (kcal/mol)
amino	C#Cc1c[nH]c2cc(N)ccc12	C#CC1=C[N]c2cc(N)ccc21 + [H]	84.9
formyl	C#Cc1c[nH]c2cc(C=O)ccc12	C#CC1=C[N]c2cc(C=O)ccc21 + [H]	90.1
hydroxymethyl	C#Cc1c[nH]c2cc(CO)ccc12	C#CC1=C[N]c2cc(CO)ccc21 + [H]	88.7
carbamoyl	C#Cc1c[nH]c2cc(C(N)=O)ccc12	C#CC1=C[N]c2cc(C(N)=O)ccc21 + [H]	89.8
vinyl	C#Cc1c[nH]c2cc(C=C)ccc12	C#CC1=C[N]c2cc(C=C)ccc21 + [H]	87.6
benzyl	C#Cc1c[nH]c2cc(Cc3ccccc3)ccc12	C#CC1=C[N]c2cc(Cc3ccccc3)ccc21 + [H]	88.1
mercapto	C#Cc1c[nH]c2cc(S)ccc12	C#CC1=C[N]c2cc(S)ccc21 + [H]	87.3
methoxy	C#Cc1c[nH]c2cc(OC)ccc12	C#CC1=C[N]c2cc(OC)ccc21 + [H]	86.6
carboxy	C#Cc1c[nH]c2cc(C(=O)O)ccc12	C#CC1=C[N]c2cc(C(=O)O)ccc21 + [H]	90.1
acetamido	C#Cc1c[nH]c2cc(NC(C)=O)ccc12	C#CC1=C[N]c2cc(NC(C)=O)ccc21 + [H]	88.1
H	C#Cc1c[nH]c2ccccc12	C#CC1=C[N]c2ccccc21 + [H]	88.7
ethyl	C#Cc1c[nH]c2cc(CC)ccc12	C#CC1=C[N]c2cc(CC)ccc21 + [H]	88.0

### Proton affinity

substituent	molecule	product	proton affinity (kcal/mol)
trifluoromethyl	CC(C)(C)c1ccc(C(F)(F)F)nn1	CC(C)(C)c1ccc(C(F)(F)F)n[nH+]1	219.5
carboxy	CC(C)(C)c1ccc(C(=O)O)nn1	CC(C)(C)c1ccc(C(=O)O)n[nH+]1	220.0
amino	CC(C)(C)c1ccc(N)nn1	CC(C)(C)c1ccc(N)n[nH+]1	235.1
phenyl	CC(C)(C)c1ccc(-c2ccccc2)nn1	CC(C)(C)c1ccc(-c2ccccc2)n[nH+]1	232.5
acetoxy	CC(=O)Oc1ccc(C(C)(C)C)nn1	CC(=O)Oc1ccc(C(C)(C)C)[nH+]n1	227.7
methylthio	CSc1ccc(C(C)(C)C)nn1	CSc1ccc(C(C)(C)C)[nH+]n1	231.3
tert-butyl	CC(C)(C)c1ccc(C(C)(C)C)nn1	CC(C)(C)c1ccc(C(C)(C)C)[nH+]n1	233.3
acetamido	CC(=O)Nc1ccc(C(C)(C)C)nn1	CC(=O)Nc1ccc(C(C)(C)C)[nH+]n1	230.6
mercapto	CC(C)(C)c1ccc(S)nn1	CC(C)(C)c1ccc(S)n[nH+]1	227.7
formyl	CC(C)(C)c1ccc(C=O)nn1	CC(C)(C)c1ccc(C=O)n[nH+]1	221.6
nitro	CC(C)(C)c1ccc([N+](=O)[O-])nn1	CC(C)(C)c1ccc([N+](=O)[O-])n[nH+]1	214.6
cyclopropyl	CC(C)(C)c1ccc(C2CC2)nn1	CC(C)(C)c1ccc(C2CC2)n[nH+]1	232.2

substituent	molecule	product	proton affinity (kcal/mol)
H	C=CC(OC(C)=O)c1ccc(Cl)cc1	C=CC(OC(C)=[OH+])c1ccc(Cl)cc1	202.1
acetyl	C=CC(OC(=O)CC(C)=O)c1ccc(Cl)cc1	C=CC(OC(=[OH+])CC(C)=O)c1ccc(Cl)cc1	211.4
tert-butyl	C=CC(OC(=O)CC(C)(C)C)c1ccc(Cl)cc1	C=CC(OC(=[OH+])CC(C)(C)C)c1ccc(Cl)cc1	204.8
bromo	C=CC(OC(=O)CBr)c1ccc(Cl)cc1	C=CC(OC(=[OH+])CBr)c1ccc(Cl)cc1	200.3
methyl	C=CC(OC(=O)CC)c1ccc(Cl)cc1	C=CC(OC(=[OH+])CC)c1ccc(Cl)cc1	202.9
trifluoromethyl	C=CC(OC(=O)CC(F)(F)F)c1ccc(Cl)cc1	C=CC(OC(=[OH+])CC(F)(F)F)c1ccc(Cl)cc1	195.7
ethynyl	C#CCC(=O)OC(C=C)c1ccc(Cl)cc1	C#CCC(=[OH+])OC(C=C)c1ccc(Cl)cc1	204.0
2-hydroxyethyl	C=CC(OC(=O)CCCO)c1ccc(Cl)cc1	C=CC(OC(=[OH+])CCCO)c1ccc(Cl)cc1	215.7